Conformers, computed (gas phase, atoms numbered as in the SMILES, hydrogens last, ±0.1 kcal/mol)

**CC(=O)CCC(=O)OC(=O)CS(C)(=O)=O**

| conformer | shape | energy above the lowest (kcal/mol) |
| --- | --- | --- |
| 1 | C1-C2-C4-C5 175°; C2-C4-C5-C6 100°; C4-C5-C6-O7 134°; C5-C6-O8-C9 117°; C6-O8-C9-O10 -12° | 0.00 |
| 2 | C1-C2-C4-C5 171°; C2-C4-C5-C6 -82°; C4-C5-C6-O7 -159°; C5-C6-O8-C9 -145°; C6-O8-C9-O10 12° | 0.56 |
| 3 | C1-C2-C4-C5 -166°; C2-C4-C5-C6 68°; C4-C5-C6-O7 6°; C5-C6-O8-C9 -163°; C6-O8-C9-O10 -142° | 1.05 |
| 4 | C1-C2-C4-C5 -178°; C2-C4-C5-C6 64°; C4-C5-C6-O7 29°; C5-C6-O8-C9 -35°; C6-O8-C9-O10 -7° | 1.31 |
| 5 | C1-C2-C4-C5 177°; C2-C4-C5-C6 60°; C4-C5-C6-O7 37°; C5-C6-O8-C9 166°; C6-O8-C9-O10 137° | 1.75 |

**CC(=O)CCC(=O)OC(=O)Cc1ccc(C)cc1**

| conformer | shape | energy above the lowest (kcal/mol) |
| --- | --- | --- |
| 1 | C1-C2-C4-C5 179°; C2-C4-C5-C6 178°; C4-C5-C6-O7 94°; C5-C6-O8-C9 164°; C6-O8-C9-O10 139° | 0.00 |
| 2 | C1-C2-C4-C5 -177°; C2-C4-C5-C6 -174°; C4-C5-C6-O7 58°; C5-C6-O8-C9 55°; C6-O8-C9-O10 15° | 1.43 |
| 3 | C1-C2-C4-C5 154°; C2-C4-C5-C6 -68°; C4-C5-C6-O7 -5°; C5-C6-O8-C9 -163°; C6-O8-C9-O10 34° | 1.53 |
| 4 | C1-C2-C4-C5 160°; C2-C4-C5-C6 -68°; C4-C5-C6-O7 -6°; C5-C6-O8-C9 177°; C6-O8-C9-O10 112° | 2.16 |

**CC(=O)CCC(=O)OC(=O)Cc1ccc(F)cc1**

| conformer | shape | energy above the lowest (kcal/mol) |
| --- | --- | --- |
| 1 | C1-C2-C4-C5 171°; C2-C4-C5-C6 178°; C4-C5-C6-O7 110°; C5-C6-O8-C9 164°; C6-O8-C9-O10 142° | 0.00 |
| 2 | C1-C2-C4-C5 179°; C2-C4-C5-C6 56°; C4-C5-C6-O7 -150°; C5-C6-O8-C9 -171°; C6-O8-C9-O10 -130° | 0.66 |
| 3 | C1-C2-C4-C5 -170°; C2-C4-C5-C6 64°; C4-C5-C6-O7 22°; C5-C6-O8-C9 -35°; C6-O8-C9-O10 -8° | 0.89 |
| 4 | C1-C2-C4-C5 175°; C2-C4-C5-C6 -66°; C4-C5-C6-O7 -27°; C5-C6-O8-C9 33°; C6-O8-C9-O10 15° | 1.09 |
| 5 | C1-C2-C4-C5 162°; C2-C4-C5-C6 -68°; C4-C5-C6-O7 -3°; C5-C6-O8-C9 79°; C6-O8-C9-O10 0° | 1.36 |

**CC(=O)CCC(=O)OC(=O)Cc1ccccc1**

| conformer | shape | energy above the lowest (kcal/mol) |
| --- | --- | --- |
| 1 | C1-C2-C4-C5 -163°; C2-C4-C5-C6 67°; C4-C5-C6-O7 8°; C5-C6-O8-C9 -154°; C6-O8-C9-O10 -144° | 0.00 |
| 2 | C1-C2-C4-C5 177°; C2-C4-C5-C6 -177°; C4-C5-C6-O7 -133°; C5-C6-O8-C9 157°; C6-O8-C9-O10 140° | 1.75 |
| 3 | C1-C2-C4-C5 -154°; C2-C4-C5-C6 68°; C4-C5-C6-O7 -1°; C5-C6-O8-C9 5°; C6-O8-C9-O10 7° | 1.82 |
| 4 | C1-C2-C4-C5 170°; C2-C4-C5-C6 -69°; C4-C5-C6-O7 -26°; C5-C6-O8-C9 24°; C6-O8-C9-O10 20° | 1.82 |

**CC(=O)NCC(=O)OC(=O)CC(F)(F)F**

| conformer | shape | energy above the lowest (kcal/mol) |
| --- | --- | --- |
| 1 | C1-C2-N4-C5 -180°; C2-N4-C5-C6 -66°; N4-C5-C6-O7 157°; C5-C6-O8-C9 -51°; C6-O8-C9-O10 -11° | 0.00 |
| 2 | C1-C2-N4-C5 -172°; C2-N4-C5-C6 80°; N4-C5-C6-O7 1°; C5-C6-O8-C9 171°; C6-O8-C9-O10 128° | 1.20 |
| 3 | C1-C2-N4-C5 -180°; C2-N4-C5-C6 177°; N4-C5-C6-O7 1°; C5-C6-O8-C9 -157°; C6-O8-C9-O10 28° | 1.32 |
| 4 | C1-C2-N4-C5 -176°; C2-N4-C5-C6 174°; N4-C5-C6-O7 -3°; C5-C6-O8-C9 155°; C6-O8-C9-O10 -30° | 1.35 |
| 5 | C1-C2-N4-C5 -171°; C2-N4-C5-C6 75°; N4-C5-C6-O7 11°; C5-C6-O8-C9 -149°; C6-O8-C9-O10 23° | 1.56 |

**CC(=O)NCC(=O)OC(=O)CC(F)F**

| conformer | shape | energy above the lowest (kcal/mol) |
| --- | --- | --- |
| 1 | C1-C2-N4-C5 -177°; C2-N4-C5-C6 177°; N4-C5-C6-O7 -4°; C5-C6-O8-C9 150°; C6-O8-C9-O10 -27° | 0.00 |
| 2 | C1-C2-N4-C5 177°; C2-N4-C5-C6 70°; N4-C5-C6-O7 -154°; C5-C6-O8-C9 52°; C6-O8-C9-O10 8° | 0.11 |
| 3 | C1-C2-N4-C5 -179°; C2-N4-C5-C6 175°; N4-C5-C6-O7 -1°; C5-C6-O8-C9 171°; C6-O8-C9-O10 145° | 0.43 |
| 4 | C1-C2-N4-C5 -179°; C2-N4-C5-C6 176°; N4-C5-C6-O7 2°; C5-C6-O8-C9 -168°; C6-O8-C9-O10 -134° | 1.10 |
| 5 | C1-C2-N4-C5 179°; C2-N4-C5-C6 -157°; N4-C5-C6-O7 -13°; C5-C6-O8-C9 24°; C6-O8-C9-O10 11° | 1.11 |